Calculated conformers (isolated molecules, atoms numbered as in the SMILES, hydrogens last, from a machine-learned potential, ±0.1 kcal/mol):

C1=C[C@@H](c2ccccc2)OOC1:

conformer: shape | ΔE (kcal/mol)
1: C2-C3-C4-C5 52° | 0.00
2: C2-C3-C4-C5 34° | 0.59

C1=C[C@@H](c2ccncc2)OOC1:

1: C2-C3-C4-C5 119° | 0.00
2: C2-C3-C4-C5 73° | 0.01
3: C2-C3-C4-C5 33° | 0.25

CC(=O)C[C@@H]1C=CCOO1:

1: C1-C2-C4-C5 173°; C2-C4-C5-C6 -67° | 0.00
2: C1-C2-C4-C5 -106°; C2-C4-C5-C6 -178° | 0.20
3: C1-C2-C4-C5 179°; C2-C4-C5-C6 -71° | 0.55
4: C1-C2-C4-C5 105°; C2-C4-C5-C6 58° | 1.35